Calculated electron affinities of radicals (isolated molecules, 298.15 K, from a machine-learned potential, ±3 kJ/mol)

radical: anion, electron affinity (kJ/mol)
- COc1cccc(C[O])n1: COc1cccc(C[O-])n1, 210
- [CH2]C(=O)c1ccc2nc(S(C)(=O)=O)[nH]c2c1: [CH2-]C(=O)c1ccc2nc(S(C)(=O)=O)[nH]c2c1, 232
- [CH2]S(=O)(=O)c1nc2ccc(C(C)=O)cc2[nH]1: [CH2-]S(=O)(=O)c1nc2ccc(C(C)=O)cc2[nH]1, 289
- CC(=O)c1ccc2c(c1)[N]C(S(C)(=O)=O)=N2: CC(=O)c1ccc2nc(S(C)(=O)=O)[n-]c2c1, 403